Bond dissociation enthalpies, computed (gas phase, 298.15 K, ±2 kJ/mol)

C=NC(=O)Cc1cccs1

bond	radicals formed	bond dissociation enthalpy (kJ/mol)
C-C	C=N[C]=O + [CH2]c1cccs1	230
C-N	C=[N] + O=[C]Cc1cccs1	312
C-H	C=NC(=O)[CH]c1cccs1 + hydrogen atom, [H]	333
C-H	[CH]=NC(=O)Cc1cccs1 + hydrogen atom, [H]	412
C-C	[CH2]C(=O)N=C + [c]1cccs1	427
C-H	C=NC(=O)Cc1c[c]cs1 + hydrogen atom, [H]	483
C-H	C=NC(=O)Cc1[c]ccs1 + hydrogen atom, [H]	484
C-H	C=NC(=O)Cc1cc[c]s1 + hydrogen atom, [H]	493

CC#CC=NC(=O)CC(C)C

bond	radicals formed	bond dissociation enthalpy (kJ/mol)
C-C	CC#CC=N[C]=O + [CH2]C(C)C	275
C-N	CC#CC=[N] + CC(C)C[C]=O	328
C-C	[CH2]C(=O)N=CC#CC + isopropyl radical, C[CH]C	355
C-C	CC#CC=NC(=O)C[CH]C + methyl radical, [CH3]	373
C-H	[CH2]C#CC=NC(=O)CC(C)C + hydrogen atom, [H]	374
C-H	CC#CC=NC(=O)[CH]C(C)C + hydrogen atom, [H]	389
C-H	CC#C[C]=NC(=O)CC(C)C + hydrogen atom, [H]	397
C-H	CC#CC=NC(=O)C[C](C)C + hydrogen atom, [H]	405
C-H	[CH2]C(C)CC(=O)N=CC#CC + hydrogen atom, [H]	428
C-C	[C]#CC + [CH]=NC(=O)CC(C)C	525
C-C	methyl radical, [CH3] + [C]#CC=NC(=O)CC(C)C	535

CC#CC=NC(=O)CNC(C)=O

bond	radicals formed	bond dissociation enthalpy (kJ/mol)
C-C	CC#CC=N[C]=O + [CH2]NC(C)=O	253
C-N	CC#CC=[N] + CC(=O)NC[C]=O	341
C-H	CC#CC=NC(=O)[CH]NC(C)=O + hydrogen atom, [H]	344
C-H	[CH2]C#CC=NC(=O)CNC(C)=O + hydrogen atom, [H]	375
C-C	CC#CC=NC(=O)CN[C]=O + methyl radical, [CH3]	376
C-N	[CH2]C(=O)N=CC#CC + CC([NH])=O	391
C-H	CC#C[C]=NC(=O)CNC(C)=O + hydrogen atom, [H]	402
C-N	CC#CC=NC(=O)C[NH] + acetyl radical, C[C]=O	411
C-H	[CH2]C(=O)NCC(=O)N=CC#CC + hydrogen atom, [H]	413
N-H	CC#CC=NC(=O)C[N]C(C)=O + hydrogen atom, [H]	452
C-C	[C]#CC + [CH]=NC(=O)CNC(C)=O	533
C-C	methyl radical, [CH3] + [C]#CC=NC(=O)CNC(C)=O	542

CC#CC=NC(=O)Cc1cccs1

bond	radicals formed	bond dissociation enthalpy (kJ/mol)
C-C	CC#CC=N[C]=O + [CH2]c1cccs1	211
C-N	CC#CC=[N] + O=[C]Cc1cccs1	334
C-H	CC#CC=NC(=O)[CH]c1cccs1 + hydrogen atom, [H]	336
C-H	[CH2]C#CC=NC(=O)Cc1cccs1 + hydrogen atom, [H]	374
C-H	CC#C[C]=NC(=O)Cc1cccs1 + hydrogen atom, [H]	400
C-C	[CH2]C(=O)N=CC#CC + [c]1cccs1	436
C-H	CC#CC=NC(=O)Cc1c[c]cs1 + hydrogen atom, [H]	483
C-H	CC#CC=NC(=O)Cc1[c]ccs1 + hydrogen atom, [H]	484
C-H	CC#CC=NC(=O)Cc1cc[c]s1 + hydrogen atom, [H]	491
C-C	[C]#CC + [CH]=NC(=O)Cc1cccs1	530
C-C	methyl radical, [CH3] + [C]#CC=NC(=O)Cc1cccs1	539